## Bond dissociation enthalpy by substituent (computed, isolated molecules, 298.15 K, ±0.6 kcal/mol)

substituent: molecule; product; bond dissociation enthalpy (kcal/mol)
- isopropyl: CC(=O)OCOc1cccc(C(C)C)c1; CC(=O)OCOc1[c]ccc(C(C)C)c1 + [H]; 113.5
- methylthio: CSc1cccc(OCOC(C)=O)c1; CSc1cc[c]c(OCOC(C)=O)c1 + [H]; 113.8
- trifluoromethyl: CC(=O)OCOc1cccc(C(F)(F)F)c1; CC(=O)OCOc1[c]ccc(C(F)(F)F)c1 + [H]; 113.8
- cyano: CC(=O)OCOc1cccc(C#N)c1; CC(=O)OCOc1[c]ccc(C#N)c1 + [H]; 113.8
- methoxy: COc1cccc(OCOC(C)=O)c1; COc1cc[c]c(OCOC(C)=O)c1 + [H]; 114.0